Reaction enthalpies from bond strengths (computed, isolated molecules, 298.15 K, bond dissociation enthalpies in kJ/mol, ±2 kJ/mol):

C=CN1CCC(C(N)=O)CC1=O + ClCl (chlorine) -> C=CN1CCC(Cl)CC1=O + NC(=O)Cl; broken C-C in C=CN1CCC(C(N)=O)CC1=O 360.7, Cl-Cl in ClCl (chlorine) 242.0; formed C-Cl in C=CN1CCC(Cl)CC1=O 354.8, C-Cl in NC(=O)Cl 353.2; ΔH 602.7 - 708.0 = -105.3 kJ/mol

C=CN1CCC(Cc2ccccc2)CC1=O + C (methane) -> C=CN1CCC(C)CC1=O + Cc1ccccc1 (toluene); broken C-C in C=CN1CCC(Cc2ccccc2)CC1=O 326.7, C-H in C (methane) 438.0; formed C-C in C=CN1CCC(C)CC1=O 375.9, C-H in Cc1ccccc1 (toluene) 374.7; ΔH 764.7 - 750.6 = 14.1 kJ/mol

C=CN1CCC(SC)CC1=O + O (water) -> CSC1CCN(O)C(=O)C1 + C=C (ethylene); broken N-C in C=CN1CCC(SC)CC1=O 451.8, O-H in O (water) 496.4; formed N-O in CSC1CCN(O)C(=O)C1 300.9, C-H in C=C (ethylene) 462.1; ΔH 948.2 - 763.0 = 185.2 kJ/mol